**Computed conformers (gas phase, atoms numbered as in the SMILES, hydrogens last, from a machine-learned potential, ±0.4 kJ/mol)**

FC(F)(F)CC(=S)c1ccc(C(F)(F)F)cc1:

| conformer | shape | energy above the lowest (kJ/mol) |
| --- | --- | --- |
| 1 | F1-C2-C5-C6 64°; C2-C5-C6-S7 103°; C5-C6-C8-C9 -20°; C10-C11-C12-F13 14° | 0.0 |
| 2 | F1-C2-C5-C6 176°; C2-C5-C6-S7 -105°; C5-C6-C8-C9 22°; C10-C11-C12-F13 37° | 0.2 |
| 3 | F1-C2-C5-C6 58°; C2-C5-C6-S7 87°; C5-C6-C8-C9 -168°; C10-C11-C12-F13 106° | 0.6 |

FC(F)(F)OC(=S)Cc1ccc(C(F)(F)F)cc1:

| conformer | shape | energy above the lowest (kJ/mol) |
| --- | --- | --- |
| 1 | F1-C2-O5-C6 179°; C2-O5-C6-S7 2°; O5-C6-C8-C9 74°; C6-C8-C9-C10 80°; C11-C12-C13-F14 -43° | 0.0 |
| 2 | F1-C2-O5-C6 60°; C2-O5-C6-S7 3°; O5-C6-C8-C9 73°; C6-C8-C9-C10 83°; C11-C12-C13-F14 149° | 0.0 |
| 3 | F1-C2-O5-C6 -179°; C2-O5-C6-S7 -3°; O5-C6-C8-C9 -74°; C6-C8-C9-C10 91°; C11-C12-C13-F14 14° | 0.1 |
| 4 | F1-C2-O5-C6 51°; C2-O5-C6-S7 -155°; O5-C6-C8-C9 77°; C6-C8-C9-C10 48°; C11-C12-C13-F14 -150° | 19.6 |

FC(F)(F)OCC(=S)CCl:

| conformer | shape | energy above the lowest (kJ/mol) |
| --- | --- | --- |
| 1 | F1-C2-O5-C6 -179°; C2-O5-C6-C7 -168°; O5-C6-C7-S8 -144°; C6-C7-C9-Cl10 59° | 0.0 |
| 2 | F1-C2-O5-C6 -178°; C2-O5-C6-C7 86°; O5-C6-C7-S8 -147°; C6-C7-C9-Cl10 59° | 0.3 |
| 3 | F1-C2-O5-C6 173°; C2-O5-C6-C7 -99°; O5-C6-C7-S8 -9°; C6-C7-C9-Cl10 46° | 6.5 |
| 4 | F1-C2-O5-C6 56°; C2-O5-C6-C7 -110°; O5-C6-C7-S8 11°; C6-C7-C9-Cl10 -49° | 6.7 |